Calculated conformers (gas phase, atoms numbered as in the SMILES, hydrogens last, from a machine-learned potential, ±0.1 kcal/mol)

Nc1ccc([C@H]2CC[C@H]2C(F)F)cc1

conformer,shape,energy above the lowest (kcal/mol)
1,H15-N1-C2-C3 -155°; C4-C5-C6-C7 -13°; C8-C9-C10-F11 -64°,0.00
2,H15-N1-C2-C3 156°; C4-C5-C6-C7 -174°; C8-C9-C10-F11 -179°,0.70
3,H15-N1-C2-C3 -157°; C4-C5-C6-C7 -24°; C8-C9-C10-F11 -83°,1.80
4,H15-N1-C2-C3 -156°; C4-C5-C6-C7 -26°; C8-C9-C10-F11 170°,1.86
5,H15-N1-C2-C3 -26°; C4-C5-C6-C7 167°; C8-C9-C10-F11 49°,2.77

Nc1ccc([C@H]2CC[C@@H]2C(F)F)cc1

conformer,shape,energy above the lowest (kcal/mol)
1,H15-N1-C2-C3 -28°; C4-C5-C6-C7 -50°; C8-C9-C10-F11 -50°,0.00
2,H15-N1-C2-C3 27°; C4-C5-C6-C7 33°; C8-C9-C10-F11 66°,0.75
3,H15-N1-C2-C3 157°; C4-C5-C6-C7 -24°; C8-C9-C10-F11 -168°,1.86

Nc1ccc([C@H]2CC[C@H]2[C@H]2CO2)cc1

conformer,shape,energy above the lowest (kcal/mol)
1,H15-N1-C2-C3 -156°; C4-C5-C6-C7 145°; C8-C9-C10-C11 -45°,0.00
2,H15-N1-C2-C3 157°; C4-C5-C6-C7 142°; C8-C9-C10-C11 -45°,0.04
3,H15-N1-C2-C3 155°; C4-C5-C6-C7 14°; C8-C9-C10-C11 -154°,1.08
4,H15-N1-C2-C3 -156°; C4-C5-C6-C7 164°; C8-C9-C10-C11 -160°,1.64
5,H15-N1-C2-C3 -155°; C4-C5-C6-C7 -36°; C8-C9-C10-C11 -43°,1.83

Nc1ccc([C@H]2CC[C@H]2[C@@H]2CO2)cc1

conformer,shape,energy above the lowest (kcal/mol)
1,H15-N1-C2-C3 27°; C4-C5-C6-C7 -6°; C8-C9-C10-C11 -103°,0.00
2,H15-N1-C2-C3 155°; C4-C5-C6-C7 -153°; C8-C9-C10-C11 -94°,0.12
3,H15-N1-C2-C3 -27°; C4-C5-C6-C7 -169°; C8-C9-C10-C11 16°,0.37
4,H15-N1-C2-C3 27°; C4-C5-C6-C7 -16°; C8-C9-C10-C11 24°,0.84
5,H15-N1-C2-C3 157°; C4-C5-C6-C7 166°; C8-C9-C10-C11 140°,1.13

Nc1ccc([C@H]2CC[C@@H]2[C@@H]2CO2)cc1

conformer,shape,energy above the lowest (kcal/mol)
1,H15-N1-C2-C3 156°; C4-C5-C6-C7 -47°; C8-C9-C10-C11 29°,0.00
2,H15-N1-C2-C3 156°; C4-C5-C6-C7 -52°; C8-C9-C10-C11 158°,0.75
3,H15-N1-C2-C3 -156°; C4-C5-C6-C7 -151°; C8-C9-C10-C11 -88°,1.51
4,H15-N1-C2-C3 -27°; C4-C5-C6-C7 -129°; C8-C9-C10-C11 146°,1.65
5,H15-N1-C2-C3 -155°; C4-C5-C6-C7 131°; C8-C9-C10-C11 37°,2.34

Nc1ccc([C@H]2CC[C@H]2Cc2ccccc2)cc1

conformer,shape,energy above the lowest (kcal/mol)
1,H19-N1-C2-C3 156°; C4-C5-C6-C7 -9°; C8-C9-C10-C11 176°; C9-C10-C11-C12 -124°,0.00
2,H19-N1-C2-C3 156°; C4-C5-C6-C7 -33°; C8-C9-C10-C11 177°; C9-C10-C11-C12 -114°,0.31
3,H19-N1-C2-C3 -28°; C4-C5-C6-C7 -30°; C8-C9-C10-C11 174°; C9-C10-C11-C12 58°,0.47
4,H19-N1-C2-C3 26°; C4-C5-C6-C7 0°; C8-C9-C10-C11 -72°; C9-C10-C11-C12 101°,0.72
5,H19-N1-C2-C3 -28°; C4-C5-C6-C7 0°; C8-C9-C10-C11 -74°; C9-C10-C11-C12 -79°,0.73